## Effects of one substituent, computed (isolated molecules, 298.15 K, machine-learned potential, ±0.5 kcal/mol)

### Bond dissociation enthalpy

{"substituent": "H", "molecule": "CCCN(C)C(C)=O", "product": "[CH2]CC + C[N]C(C)=O", "bond_dissociation_enthalpy_kcal_per_mol": 89.6}
{"substituent": "trifluoromethyl", "molecule": "CCCN(C)C(=O)CC(F)(F)F", "product": "[CH2]CC + C[N]C(=O)CC(F)(F)F", "bond_dissociation_enthalpy_kcal_per_mol": 90.0}
{"substituent": "bromo", "molecule": "CCCN(C)C(=O)CBr", "product": "[CH2]CC + C[N]C(=O)CBr", "bond_dissociation_enthalpy_kcal_per_mol": 90.3}
{"substituent": "fluoro", "molecule": "CCCN(C)C(=O)CF", "product": "[CH2]CC + C[N]C(=O)CF", "bond_dissociation_enthalpy_kcal_per_mol": 90.5}
{"substituent": "phenyl", "molecule": "CCCN(C)C(=O)Cc1ccccc1", "product": "[CH2]CC + C[N]C(=O)Cc1ccccc1", "bond_dissociation_enthalpy_kcal_per_mol": 90.7}

{"substituent": "bromo", "molecule": "OCC#CBr", "product": "O[CH]C#CBr + [H]", "bond_dissociation_enthalpy_kcal_per_mol": 83.4}
{"substituent": "chloro", "molecule": "OCC#CCl", "product": "O[CH]C#CCl + [H]", "bond_dissociation_enthalpy_kcal_per_mol": 83.5}
{"substituent": "H", "molecule": "hydroxymethylacetylene, C#CCO", "product": "C#C[CH]O + [H]", "bond_dissociation_enthalpy_kcal_per_mol": 83.6}
{"substituent": "tert-butyl", "molecule": "CC(C)(C)C#CCO", "product": "CC(C)(C)C#C[CH]O + [H]", "bond_dissociation_enthalpy_kcal_per_mol": 83.6}
{"substituent": "cyanomethyl", "molecule": "N#CCC#CCO", "product": "N#CCC#C[CH]O + [H]", "bond_dissociation_enthalpy_kcal_per_mol": 83.9}

### Deprotonation enthalpy

{"substituent": "4-pyridyl", "molecule": "O=c1cc(-c2ccncc2)[nH]c(=O)[nH]1", "product": "O=c1cc(-c2ccncc2)[nH]c(=O)[n-]1", "deprotonation_enthalpy_kcal_per_mol": 340.8}
{"substituent": "acetyl", "molecule": "CC(=O)c1cc(=O)[nH]c(=O)[nH]1", "product": "CC(=O)c1cc(=O)[n-]c(=O)[nH]1", "deprotonation_enthalpy_kcal_per_mol": 341.0}
{"substituent": "2-oxopropyl", "molecule": "CC(=O)Cc1cc(=O)[nH]c(=O)[nH]1", "product": "CC(=O)Cc1cc(=O)[n-]c(=O)[nH]1", "deprotonation_enthalpy_kcal_per_mol": 343.3}
{"substituent": "phenyl", "molecule": "O=c1cc(-c2ccccc2)[nH]c(=O)[nH]1", "product": "O=c1cc(-c2ccccc2)[nH]c(=O)[n-]1", "deprotonation_enthalpy_kcal_per_mol": 345.3}
{"substituent": "methyl", "molecule": "Cc1cc(=O)[nH]c(=O)[nH]1", "product": "Cc1cc(=O)[n-]c(=O)[nH]1", "deprotonation_enthalpy_kcal_per_mol": 347.7}